# Computed geometry (gas phase, Å, at the energy minimum)

32
C9H19NO2Si
H -1.42 4.63 0.86
H 1.31 -1.79 -1.99
H -0.86 -4.65 -1.88
C -0.90 4.01 1.58
H -1.62 3.70 2.34
H 1.56 2.34 -1.08
C -1.61 0.41 -0.62
C 0.42 -2.40 -1.92
H 1.56 2.17 2.53
H -0.15 4.63 2.08
Si -0.10 2.53 0.76
O -0.70 -1.51 -1.57
H 1.39 -3.90 0.87
H 0.48 3.72 -1.33
O 0.74 -0.00 -0.70
H 1.95 -2.37 0.18
H 1.78 3.83 -0.15
C 0.80 1.55 2.06
H -1.39 -3.86 -0.38
C 1.04 3.16 -0.58
C -1.57 1.57 0.05
H 0.11 1.22 2.85
H -2.54 -0.03 -0.96
H -0.25 -5.22 -0.32
C -0.39 -0.36 -0.95
H 0.33 -2.48 0.88
C -0.54 -4.34 -0.89
H 0.13 -2.80 -2.89
C 1.09 -3.02 0.30
H 1.29 0.67 1.64
H -2.54 2.03 0.22
N 0.61 -3.45 -1.00
SMILES: CN(C)COC(=O)/C=C\[Si](C)(C)C

33
C10H16F3NO2S
H -1.88 1.16 0.84
C 0.25 3.18 -0.98
S 0.55 -2.22 -0.38
H 1.61 0.79 -0.76
C -0.61 -4.32 0.88
H -0.35 2.07 -2.72
O -0.24 -2.62 -1.50
C -0.97 2.83 -0.14
H 1.37 2.38 -2.65
C 0.51 2.12 -2.04
H 0.92 -0.00 -2.15
H -1.11 3.55 0.66
C -0.50 0.34 -0.57
H 0.11 4.16 -1.45
F -0.61 -5.20 -0.11
H 1.14 3.27 -0.35
C 0.50 -0.26 1.59
C -0.25 -0.84 0.38
F -1.78 -3.69 0.86
H -1.22 -1.24 0.69
H 1.01 1.85 1.41
N 0.45 -3.38 0.82
C 0.72 0.75 -1.39
H 0.21 -0.76 2.51
O 1.95 -1.99 -0.50
H 1.36 -3.78 1.02
H -1.86 2.89 -0.78
H -1.32 0.12 -1.25
F -0.50 -5.00 2.01
C -0.89 1.42 0.45
C 0.13 1.25 1.59
H 1.57 -0.39 1.46
H -0.29 1.56 2.54
SMILES: O=S(=O)(NC(F)(F)F)[C@H]1CC[C@H]2CCCC[C@H]21

33
C10H16F3NO2S
H 2.17 -1.23 1.40
H -0.95 -1.96 -3.27
F -2.21 -4.01 -2.84
H -0.92 1.92 -0.21
C -0.03 0.24 0.81
F -2.77 -3.08 -0.96
H -0.87 3.43 1.74
C 1.18 2.81 1.42
C 0.97 -1.69 -0.35
C 2.03 1.54 1.40
N -1.35 -2.02 -2.34
C -0.28 2.51 1.76
C 1.42 0.54 0.44
H -1.92 1.27 1.07
C -0.89 1.49 0.79
H -0.02 -0.14 1.84
O -0.39 0.23 -2.38
H 3.00 -0.89 -0.12
F -3.58 -2.36 -2.81
H 1.17 -1.66 -1.42
H -0.34 2.12 2.78
H 1.23 3.29 0.44
H -1.09 -1.65 0.46
C -2.48 -2.85 -2.24
H 1.43 0.96 -0.57
S -1.24 -0.55 -1.54
H 0.95 -2.73 -0.05
H 1.59 3.52 2.14
H 3.06 1.78 1.12
H 2.06 1.10 2.40
O -2.56 -0.12 -1.20
C 2.03 -0.86 0.38
C -0.39 -1.00 -0.05
SMILES: O=S(=O)(NC(F)(F)F)[C@H]1CC[C@@H]2CCCC[C@H]21

21
C7H12O2
H -2.53 0.01 -0.53
H -3.24 -1.67 -0.32
H -0.98 0.89 1.18
C 0.06 0.64 -0.77
C 0.42 2.55 0.93
C 0.15 -0.89 -0.78
O 1.07 1.36 1.40
H 0.54 -1.18 -1.76
H 1.30 -2.47 0.12
H -1.07 -2.68 -0.50
H -0.04 3.14 1.71
C -1.15 -1.60 -0.57
H -0.75 0.97 -1.42
C -2.36 -1.05 -0.47
C 1.17 -1.40 0.26
H 2.39 0.05 0.54
H 0.77 -1.24 1.26
O 2.44 -0.81 0.12
C -0.13 1.24 0.60
H 0.96 3.09 0.17
H 0.99 1.05 -1.18
SMILES: C=C[C@H](CO)C[C@@H]1CO1

24
C8H13NO2
H 0.28 1.24 2.33
C 1.41 -2.66 -0.06
H -1.12 0.02 -2.31
H -2.34 1.11 -2.21
C -1.61 0.68 0.39
H 4.24 1.71 0.92
H 0.12 2.60 1.23
H 0.62 -3.24 0.40
O 0.82 -0.95 -1.65
H 1.81 -3.19 -0.92
C 3.19 1.68 1.05
N -2.09 0.15 -2.04
H 2.19 -2.50 0.68
H -1.95 -1.24 -0.52
H -1.89 0.35 1.39
H 0.22 0.99 -0.71
C -0.10 0.69 0.29
H -3.36 -0.22 -0.45
O 0.41 -0.63 0.54
C 1.99 1.66 1.20
C -2.29 -0.21 -0.65
H -1.97 1.70 0.27
C 0.54 1.60 1.33
C 0.86 -1.34 -0.51
SMILES: C#CC[C@H](CCN)OC(C)=O

23
C9H12NP
P 1.94 0.72 -1.47
H -1.05 -3.63 2.34
H 1.01 2.26 -3.07
H -0.28 -3.38 0.08
C -1.50 2.13 -0.95
H -2.05 2.75 -0.25
C -0.29 2.47 -1.38
H -0.06 0.89 -2.81
C 1.03 -0.25 -0.23
H 0.17 3.38 -1.01
C -0.05 -0.55 1.92
C 0.69 -1.57 -0.54
H -1.07 -2.38 3.44
C 0.64 0.24 1.02
H -0.34 -0.15 2.89
H -1.98 1.22 -1.29
C -0.02 -2.36 0.35
C 0.54 1.65 -2.30
H 0.99 -1.98 -1.49
C -0.40 -1.86 1.59
H 0.89 1.26 1.30
N -1.16 -2.64 2.47
H 2.34 1.77 -0.62
SMILES: C=CC[P@H]c1ccc(N)cc1